Electron affinities of radicals (computed, isolated molecules, 298.15 K, from a machine-learned potential, ±0.6 kcal/mol)

radical: anion | electron affinity (kcal/mol)
- NC(=O)c1cc(C=O)nc([S])n1: NC(=O)c1cc(C=O)nc([S-])n1 | 79.0
- [NH]C(=O)c1nc(O)cc(C(=O)O)n1: [NH-]C(=O)c1nc(O)cc(C(=O)O)n1 | 82.1
- NC(=O)c1nc([O])cc(C(=O)O)n1: NC(=O)c1nc([O-])cc(C(=O)O)n1 | 102.7
- NC(=O)c1nc(O)cc(C([O])=O)n1: NC(=O)c1nc(O)cc(C(=O)[O-])n1 | 96.5
- [NH]c1cc(Br)nc(CN)n1: [NH-]c1cc(Br)nc(CN)n1 | 72.0
- NCc1nc([O])cc(Cc2ccccc2)n1: NCc1nc([O-])cc(Cc2ccccc2)n1 | 81.1
- [NH]c1cc(F)nc(Br)n1: [NH-]c1cc(F)nc(Br)n1 | 77.2
- [NH]c1cc(O)nc(Br)n1: [NH-]c1cc(O)nc(Br)n1 | 71.5
- Nc1cc([O])nc(Br)n1: Nc1cc([O-])nc(Br)n1 | 84.3
- [NH]c1nc(Br)cc(-c2ccccc2)n1: [NH-]c1nc(Br)cc(-c2ccccc2)n1 | 68.5
- [NH]c1nc(O)cc(-c2ccccc2)n1: [NH-]c1nc(O)cc(-c2ccccc2)n1 | 61.7
- Nc1nc([O])cc(-c2ccccc2)n1: Nc1nc([O-])cc(-c2ccccc2)n1 | 76.4